**Bonds broken and formed, calculated (gas phase, 298.15 K, bond dissociation enthalpies in kcal/mol, ±0.5 kcal/mol)**

CCCCCN(C)C + bromine (BrBr) → bromoethane (CCBr) + CN(C)CCCBr: ΔH -8.6 kcal/mol
  broken: C-C in CCCCCN(C)C 88.3, Br-Br in bromine (BrBr) 46.0
  formed: C-Br in bromoethane (CCBr) 70.9, C-Br in CN(C)CCCBr 72.0

Brc1ccncc1 + hydrogen peroxide (OO) → water (O) + Oc1cc(Br)ccn1: ΔH -76.0 kcal/mol
  broken: H-C in Brc1ccncc1 107.5, O-O in hydrogen peroxide (OO) 50.1
  formed: H-O in water (O) 118.6, C-O in Oc1cc(Br)ccn1 115.0

Cc1ccc(Br)cc1 + bromine (BrBr) → Brc1ccc(Br)cc1 + bromomethane (CBr): ΔH -2.4 kcal/mol
  broken: C-C in Cc1ccc(Br)cc1 103.9, Br-Br in bromine (BrBr) 46.0
  formed: C-Br in Brc1ccc(Br)cc1 82.1, C-Br in bromomethane (CBr) 70.2

N#CC1CC(F)CO1 + water (O) → N#CC1CC(O)CO1 + hydrogen fluoride (F): ΔH 0.4 kcal/mol
  broken: C-F in N#CC1CC(F)CO1 111.8, O-H in water (O) 118.6
  formed: C-O in N#CC1CC(O)CO1 93.7, F-H in hydrogen fluoride (F) 136.3